Calculated proton affinities of C=Cc1cncc(N(C)C)c1 (isolated molecules, 298.15 K, ±0.5 kcal/mol)

ion formed,atom,proton affinity (kcal/mol)
C=Cc1c[nH+]cc(N(C)C)c1,N,234.1
C=Cc1cncc([NH+](C)C)c1,N,220.1